Calculated forces (±0.2 kcal/mol/Å), one bond to hydrogen stretched or pressed. Atoms in the order of the SMILES, hydrogens last

molecule	bond	relaxed length (Å)	length (Å)	force on H, away from its neighbour (kcal/mol/Å)	energy above the relaxed shape (kcal/mol)
C=C/C=C(/C(=O)OC)[Si](C)(C)C	C11–H25	1.089	1.198	-62.3	3.8
O[SiH2]CBr	Si2–H6	1.475	1.622	-45.3	3.8
CN(C)C(=S)Cc1ccc(F)cc1	C1–H14	1.089	0.958	147.1	8.4
Nc1ccc([C@H]2CC(=O)OC2=O)cc1	C7–H20	1.090	0.959	147.4	8.5
Cc1ccc([C@H](N)Cc2ccc(F)cc2)cc1	C3–H21	1.082	0.996	87.9	3.5
C=C[C@H](CC(=O)O)S/C=C/CO	C9–H20	1.085	0.954	151.3	8.6